Conformers (calculated, isolated molecules, atoms numbered as in the SMILES, hydrogens last, machine-learned potential, ±0.4 kJ/mol)

CC/C=C(\O)CC(N)=O:

| conformer | shape | relative energy (kJ/mol) |
| --- | --- | --- |
| 1 | C1-C2-C3-C4 118°; C3-C4-O5-H16 -157°; C3-C4-C6-C7 129°; C4-C6-C7-N8 -131°; C6-C7-N8-H19 5°; hydrogen bond O5-H···O9 1.86 Å | 0.00 |
| 2 | C1-C2-C3-C4 -113°; C3-C4-O5-H16 -157°; C3-C4-C6-C7 130°; C4-C6-C7-N8 -131°; C6-C7-N8-H19 4°; hydrogen bond O5-H···O9 1.86 Å | 0.13 |
| 3 | C1-C2-C3-C4 110°; C3-C4-O5-H16 -1°; C3-C4-C6-C7 107°; C4-C6-C7-N8 46°; C6-C7-N8-H19 -6° | 9.24 |
| 4 | C1-C2-C3-C4 110°; C3-C4-O5-H16 1°; C3-C4-C6-C7 -108°; C4-C6-C7-N8 -46°; C6-C7-N8-H19 8° | 9.36 |

CC/C=C(/O)CC1CC1:

| conformer | shape | relative energy (kJ/mol) |
| --- | --- | --- |
| 1 | C1-C2-C3-C4 114°; C3-C4-O5-H16 3°; C3-C4-C6-C7 -106°; C4-C6-C7-C8 86° | 0.00 |
| 2 | C1-C2-C3-C4 112°; C3-C4-O5-H16 -1°; C3-C4-C6-C7 111°; C4-C6-C7-C8 -155° | 0.74 |
| 3 | C1-C2-C3-C4 110°; C3-C4-O5-H16 -3°; C3-C4-C6-C7 98°; C4-C6-C7-C8 81° | 2.08 |
| 4 | C1-C2-C3-C4 -116°; C3-C4-O5-H16 -3°; C3-C4-C6-C7 94°; C4-C6-C7-C8 80° | 2.17 |
| 5 | C1-C2-C3-C4 111°; C3-C4-O5-H16 -1°; C3-C4-C6-C7 93°; C4-C6-C7-C8 -41° | 2.75 |

CC/C=C(/O)CCCO:

| conformer | shape | relative energy (kJ/mol) |
| --- | --- | --- |
| 1 | C1-C2-C3-C4 -116°; C3-C4-O5-H16 -2°; C3-C4-C6-C7 89°; C4-C6-C7-C8 50°; C6-C7-C8-O9 55° | 0.00 |
| 2 | C1-C2-C3-C4 -121°; C3-C4-O5-H16 -169°; C3-C4-C6-C7 98°; C4-C6-C7-C8 50°; C6-C7-C8-O9 52°; hydrogen bond O5-H···O9 1.98 Å | 1.34 |
| 3 | C1-C2-C3-C4 119°; C3-C4-O5-H16 1°; C3-C4-C6-C7 -111°; C4-C6-C7-C8 64°; C6-C7-C8-O9 60° | 2.71 |
| 4 | C1-C2-C3-C4 107°; C3-C4-O5-H16 -1°; C3-C4-C6-C7 111°; C4-C6-C7-C8 -65°; C6-C7-C8-O9 -61° | 3.62 |
| 5 | C1-C2-C3-C4 107°; C3-C4-O5-H16 -1°; C3-C4-C6-C7 97°; C4-C6-C7-C8 73°; C6-C7-C8-O9 -73° | 3.67 |